**Geometry and vibrations, computed (isolated molecules, Å, at the energy minimum)**

C[C@H]1CCN(C(=O)CC=O)[C@@H](P(C)C)[C@]1(CO)OC(F)(F)F, C13H21F3NO4P:

Harmonic vibrations (cm^-1): 37, 46, 52, 70, 80, 97, 102, 117, 138, 145, 154, 160, 182, 193, 200, 214, 217, 242, 255, 262, 273, 291, 310, 325, 337, 348, 363, 391, 402, 442, 449, 498, 512, 534, 548, 577, 602, 624, 634, 679, 689, 690, 716, 732, 748, 764, 789, 837, 851, 854, 873, 890, 921, 940, 951, 960, 968, 982, 1024, 1027, 1036, 1076, 1082, 1107, 1120, 1139, 1174, 1177, 1194, 1210, 1221, 1239, 1246, 1269, 1280, 1299, 1316, 1317, 1333, 1336, 1339, 1367, 1383, 1392, 1405, 1419, 1422, 1440, 1445, 1447, 1461, 1473, 1478, 1488, 1495, 1505, 1506, 1510, 1522, 1525, 1689, 1784, 2940, 3027, 3031, 3040, 3045, 3046, 3049, 3057, 3059, 3062, 3096, 3106, 3107, 3112, 3117, 3125, 3142, 3157, 3158, 3159, 3722
Zero-point energy: 905 kJ/mol
Entropy at 298.15 K (vibrations below 60 cm^-1 counted as 60): 659.7 J/(mol K)
Rotational constants (GHz): 0.412, 0.214, 0.182

43
C13H21F3NO4P
C -1.50 2.29 -2.10
C -0.59 1.74 -1.00
C -1.31 1.84 0.35
C -0.51 1.20 1.47
N -0.28 -0.19 1.11
C -1.10 -1.18 1.50
O -1.14 -2.28 0.94
C -2.01 -0.94 2.69
C -1.31 -0.75 4.01
O -0.13 -0.55 4.16
C 0.62 -0.31 -0.05
P 1.37 -2.03 -0.31
C 3.04 -1.51 -0.90
C 1.87 -2.35 1.43
C -0.06 0.32 -1.30
C -1.10 -0.60 -1.95
O -2.26 -0.80 -1.17
O 0.94 0.33 -2.37
C 1.86 1.28 -2.53
F 2.49 1.63 -1.39
F 2.77 0.83 -3.38
F 1.37 2.42 -3.05
H -2.45 1.77 -2.10
H -1.69 3.35 -1.91
H -1.05 2.20 -3.08
H 0.29 2.38 -0.91
H -2.28 1.35 0.28
H -1.48 2.90 0.57
H 0.46 1.68 1.60
H -1.02 1.26 2.43
H -2.65 -1.82 2.77
H -2.68 -0.09 2.53
H -1.98 -0.81 4.89
H 1.47 0.33 0.20
H 3.48 -0.71 -0.31
H 3.68 -2.39 -0.82
H 3.01 -1.21 -1.95
H 2.65 -3.12 1.40
H 1.04 -2.73 2.01
H 2.28 -1.46 1.91
H -1.41 -0.14 -2.89
H -0.61 -1.55 -2.19
H -2.08 -1.55 -0.60

C[C@H]1CCN(C(=O)CC=O)[C@@H](P(C)C)[C@@]1(CO)OC(F)(F)F, C13H21F3NO4P:

Harmonic vibrations (cm^-1): 24, 43, 46, 53, 69, 81, 87, 99, 114, 146, 149, 168, 182, 192, 197, 206, 214, 222, 237, 248, 262, 272, 291, 317, 332, 348, 354, 371, 432, 462, 475, 493, 504, 535, 557, 571, 591, 608, 629, 659, 686, 694, 716, 726, 745, 778, 797, 840, 854, 860, 881, 904, 927, 946, 968, 973, 993, 1009, 1023, 1035, 1043, 1072, 1082, 1103, 1112, 1131, 1163, 1192, 1193, 1209, 1221, 1232, 1251, 1261, 1286, 1300, 1304, 1319, 1330, 1337, 1349, 1355, 1382, 1399, 1410, 1419, 1424, 1432, 1445, 1456, 1465, 1470, 1475, 1486, 1487, 1492, 1506, 1511, 1514, 1523, 1670, 1780, 3005, 3026, 3030, 3031, 3043, 3047, 3051, 3052, 3060, 3077, 3108, 3112, 3112, 3114, 3116, 3125, 3129, 3150, 3153, 3159, 3714
Zero-point energy: 904 kJ/mol
Entropy at 298.15 K (vibrations below 60 cm^-1 counted as 60): 672.1 J/(mol K)
Rotational constants (GHz): 0.448, 0.175, 0.160

43
C13H21F3NO4P
C 2.84 -0.59 0.89
C 1.88 -0.99 -0.24
C 0.95 -2.12 0.25
C -0.12 -1.58 1.18
N -0.90 -0.59 0.45
C -2.12 -0.83 -0.09
O -2.62 -0.11 -0.95
C -2.88 -2.05 0.41
C -4.29 -2.06 -0.13
O -5.25 -2.23 0.58
C -0.16 0.59 0.02
P 0.17 1.67 1.54
C -1.56 1.68 2.17
C 0.15 3.34 0.76
C 1.08 0.19 -0.82
C 0.64 -0.04 -2.28
O -0.33 -1.06 -2.42
O 1.88 1.41 -0.77
C 2.86 1.66 -1.64
F 3.64 2.59 -1.11
F 3.61 0.59 -1.93
F 2.41 2.14 -2.81
H 3.36 -1.49 1.24
H 2.33 -0.14 1.73
H 3.60 0.11 0.54
H 2.48 -1.40 -1.06
H 0.46 -2.59 -0.60
H 1.55 -2.87 0.77
H -0.77 -2.37 1.53
H 0.31 -1.09 2.05
H -2.37 -2.95 0.05
H -2.91 -2.10 1.50
H -4.39 -1.93 -1.21
H -0.83 1.17 -0.62
H -1.65 2.49 2.89
H -1.79 0.75 2.67
H -2.29 1.85 1.37
H -0.64 3.43 0.03
H 1.11 3.55 0.30
H -0.01 4.07 1.55
H 1.50 -0.35 -2.87
H 0.27 0.91 -2.68
H -1.19 -0.67 -2.23

C=C[C@H](OC(=O)CB(O)O)OC(F)(F)F, C6H8BF3O5:

Harmonic vibrations (cm^-1): 6, 25, 35, 53, 65, 80, 113, 134, 186, 235, 263, 311, 344, 356, 402, 428, 440, 468, 496, 543, 591, 622, 623, 657, 687, 721, 750, 754, 818, 882, 903, 949, 969, 971, 1008, 1025, 1038, 1104, 1114, 1150, 1178, 1206, 1208, 1273, 1311, 1315, 1338, 1370, 1389, 1402, 1447, 1467, 1484, 1706, 1767, 3037, 3137, 3142, 3154, 3191, 3251, 3730, 3851
Zero-point energy: 417 kJ/mol
Entropy at 298.15 K (vibrations below 60 cm^-1 counted as 60): 524.6 J/(mol K)
Rotational constants (GHz): 0.970, 0.306, 0.267

23
C6H8BF3O5
C 1.75 -2.83 0.00
C 1.90 -1.63 0.54
C 0.75 -0.84 1.04
O 0.64 0.36 0.28
C -0.50 0.56 -0.41
O -1.40 -0.26 -0.45
C -0.52 1.87 -1.11
B -1.19 1.81 -2.55
O -2.09 0.86 -2.89
O -0.86 2.79 -3.43
O 1.02 -0.46 2.38
C -0.06 -0.25 3.16
F 0.37 0.15 4.34
F -0.79 -1.36 3.32
F -0.87 0.68 2.66
H 0.77 -3.29 -0.08
H 2.60 -3.39 -0.38
H 2.87 -1.15 0.63
H -0.19 -1.39 0.98
H -1.14 2.53 -0.50
H 0.48 2.31 -1.13
H -2.21 0.23 -2.17
H -1.34 2.70 -4.25

N=C(Cc1ccc([N+](=O)[O-])cc1)C(F)(F)F, C9H7F3N2O2:

Harmonic vibrations (cm^-1): 19, 32, 38, 56, 76, 125, 190, 230, 240, 294, 331, 377, 384, 417, 437, 487, 517, 529, 573, 596, 636, 644, 693, 735, 761, 797, 828, 854, 871, 884, 951, 972, 986, 1001, 1036, 1043, 1122, 1134, 1195, 1199, 1203, 1221, 1235, 1265, 1319, 1339, 1348, 1387, 1420, 1454, 1486, 1535, 1587, 1649, 1657, 1720, 3071, 3128, 3190, 3190, 3235, 3236, 3467
Zero-point energy: 416 kJ/mol
Entropy at 298.15 K (vibrations below 60 cm^-1 counted as 60): 496.7 J/(mol K)
Rotational constants (GHz): 1.285, 0.239, 0.229

23
C9H7F3N2O2
N -2.07 -0.59 -2.39
C -1.27 0.35 -2.09
C 0.20 0.10 -1.89
C 0.52 -0.20 -0.44
C 1.33 0.64 0.30
C 1.62 0.37 1.63
C 1.07 -0.77 2.20
N 1.36 -1.07 3.61
O 0.84 -2.06 4.10
O 2.11 -0.30 4.21
C 0.25 -1.63 1.49
C -0.02 -1.34 0.16
C -1.73 1.79 -1.88
F -1.19 2.58 -2.81
F -3.05 1.91 -1.97
F -1.35 2.24 -0.69
H -3.03 -0.25 -2.46
H 0.78 0.96 -2.22
H 0.46 -0.76 -2.51
H 1.75 1.53 -0.16
H 2.25 1.01 2.23
H -0.15 -2.51 1.98
H -0.66 -2.00 -0.41

CO[C@]1(C(F)F)CC[C@H](C)NC1, C8H15F2NO:

Harmonic vibrations (cm^-1): 80, 86, 141, 167, 196, 202, 224, 242, 260, 298, 321, 342, 375, 420, 472, 487, 514, 557, 585, 698, 746, 778, 816, 904, 939, 946, 982, 1019, 1037, 1081, 1098, 1105, 1128, 1147, 1170, 1185, 1193, 1203, 1219, 1237, 1250, 1308, 1313, 1346, 1368, 1380, 1383, 1391, 1414, 1419, 1429, 1475, 1478, 1487, 1490, 1505, 1508, 1511, 1513, 1533, 2912, 2975, 3034, 3035, 3044, 3050, 3092, 3103, 3106, 3107, 3108, 3110, 3123, 3141, 3523
Zero-point energy: 613 kJ/mol
Entropy at 298.15 K (vibrations below 60 cm^-1 counted as 60): 444.3 J/(mol K)
Rotational constants (GHz): 1.535, 0.654, 0.580

27
C8H15F2NO
C -1.23 -1.45 1.87
O -1.53 -0.87 0.61
C -1.04 0.43 0.33
C -2.11 1.41 0.80
F -2.20 1.42 2.16
F -1.81 2.68 0.43
C -0.92 0.51 -1.18
C 0.23 -0.37 -1.67
C 1.53 -0.00 -0.98
C 2.68 -0.89 -1.41
N 1.33 -0.15 0.46
C 0.31 0.75 0.98
H -0.16 -1.63 1.97
H -1.59 -0.84 2.70
H -1.76 -2.40 1.88
H -3.09 1.15 0.40
H -0.74 1.55 -1.47
H -1.86 0.19 -1.63
H 0.00 -1.42 -1.46
H 0.34 -0.26 -2.75
H 1.77 1.05 -1.23
H 3.60 -0.61 -0.90
H 2.85 -0.79 -2.49
H 2.45 -1.93 -1.19
H 2.20 0.03 0.95
H 0.25 0.65 2.06
H 0.52 1.81 0.76

NCOCOCc1ccco1, C7H11NO3:

Harmonic vibrations (cm^-1): 20, 39, 59, 73, 107, 202, 236, 327, 352, 360, 437, 484, 612, 640, 646, 753, 767, 821, 832, 882, 900, 932, 936, 946, 964, 1000, 1034, 1084, 1111, 1131, 1170, 1186, 1212, 1254, 1258, 1262, 1316, 1340, 1393, 1394, 1424, 1429, 1445, 1490, 1517, 1535, 1545, 1640, 1679, 3029, 3037, 3059, 3094, 3098, 3126, 3256, 3267, 3291, 3528, 3615
Zero-point energy: 482 kJ/mol
Entropy at 298.15 K (vibrations below 60 cm^-1 counted as 60): 439.2 J/(mol K)
Rotational constants (GHz): 3.189, 0.487, 0.460

22
C7H11NO3
N 0.78 3.88 0.75
C 1.36 2.64 0.38
O 0.42 1.79 -0.28
C 0.99 0.60 -0.73
O 1.36 -0.26 0.32
C 0.25 -0.75 1.06
C -0.61 -1.67 0.28
C -1.84 -1.53 -0.29
C -2.12 -2.77 -0.96
C -1.04 -3.55 -0.75
O -0.11 -2.91 -0.00
H 0.39 4.35 -0.05
H 0.03 3.74 1.42
H 1.74 2.14 1.27
H 2.20 2.82 -0.30
H 0.25 0.13 -1.38
H 1.92 0.79 -1.28
H 0.68 -1.27 1.91
H -0.36 0.08 1.42
H -2.46 -0.65 -0.23
H -3.00 -3.03 -1.52
H -0.79 -4.55 -1.05